# Enthalpies of isomers, calculated (gas phase, 298.15 K)

## C8H14O2S (±0.009 eV)

| isomer | relative enthalpy (eV) |
| --- | --- |
| C=C[C@@H](CCO)O/C=C\SC | 0.000 |
| C=C[C@@H](CCO)O/C=C/SC | 0.057 |

## C17H30N4O2 (±0.04 eV)

| isomer | relative enthalpy (eV) |
| --- | --- |
| C[C@@H]1C[C@H](NC(=O)C2CCCC2)[C@H]2CNCCN(C(N)=O)[C@@H]2C1 | 0.000 |
| CN[C@@]1(C(C)=O)CC[C@H](C(=O)N[C@@]23CCCC[C@H]2CNCC3)N1 | 0.902 |
| C[C@@H](CC(=O)O[C@H]1CCCN[C@@H]1N(C)C)[C@H]1CCCN[C@@H]1C#N | 1.927 |

## C12H15NO3 (±0.011 eV)

| isomer | relative enthalpy (eV) |
| --- | --- |
| CO/C(COc1ccccc1)=N/CC(C)=O | 0.000 |
| CO/C(COc1ccccc1)=N\CC(C)=O | 0.168 |

## C11H23NO2S2 (±0.03 eV)

| isomer | relative enthalpy (eV) |
| --- | --- |
| C[C@@H](N1CCCS[C@@H]1S(C)(=O)=O)C(C)(C)C | 0.000 |
| CC(C)(CS(C)(=O)=O)[C@@]1(C)CCCSCN1 | 0.088 |

## C10H16 (±0.009 eV)

| isomer | relative enthalpy (eV) |
| --- | --- |
| C=CC[C@@H]1CC[C@H]1C1CC1 | 0.000 |
| C=CC[C@@H]1CC[C@@H]1C1CC1 | 0.054 |

## C5H8OS (±0.007 eV)

| isomer | relative enthalpy (eV) |
| --- | --- |
| C=CCO/C=C\S | 0.000 |
| C=CCO/C=C/S | 0.044 |

## C6H7N (±0.007 eV)

| isomer | relative enthalpy (eV) |
| --- | --- |
| C#CC/C=C/C=N | 0.000 |
| C#CC/C=C\C=N | 0.115 |

## C12H12O2 (±0.03 eV)

| isomer | relative enthalpy (eV) |
| --- | --- |
| O=C(O)CC=C=CCc1ccccc1 | 0.000 |
| COC(=O)C=C=Cc1ccc(C)cc1 | 0.183 |
| CC(=O)OC=C=Cc1ccc(C)cc1 | 0.228 |
| COC(=O)C=C=CCc1ccccc1 | 0.365 |
| CC(=O)OC=C=CCc1ccccc1 | 0.448 |
| COc1ccc(C=C=CC(C)=O)cc1 | 0.810 |
| COc1ccc(C=C=CCC=O)cc1 | 1.248 |
| C(=CCOc1ccccc1)=C[C@@H]1CO1 | 2.340 |